## Conformers, computed (gas phase, atoms numbered as in the SMILES, hydrogens last, ±0.1 kcal/mol)

### NS(=O)(=O)/C(=N/O)c1ccc2cncc(C(=O)O)c2c1

conformer	shape	energy above the lowest (kcal/mol)
1	H21-N1-S2-O3 177°; N1-S2-C5-N6 -7°; C5-N6-O7-H23 179°; S2-C5-C8-C9 51°; C14-C15-C16-O17 176°	0.00
2	H21-N1-S2-O3 177°; N1-S2-C5-N6 -4°; C5-N6-O7-H23 -178°; S2-C5-C8-C9 117°; C14-C15-C16-O17 161°	0.49
3	H21-N1-S2-O3 179°; N1-S2-C5-N6 1°; C5-N6-O7-H23 -178°; S2-C5-C8-C9 125°; C14-C15-C16-O17 21°	1.50
4	H21-N1-S2-O3 139°; N1-S2-C5-N6 117°; C5-N6-O7-H23 -179°; S2-C5-C8-C9 -63°; C14-C15-C16-O17 173°	1.76

### C=Cc1ccoc1OC[Si@@](C)(CCN)CCCCc1nnsn1

conformer	shape	energy above the lowest (kcal/mol)
1	C1-C2-C3-C4 2°; O6-C7-O8-C9 -50°; C7-O8-C9-Si10 -63°; O8-C9-Si10-C11 -48°; C9-Si10-C12-C13 81°	0.00
2	C1-C2-C3-C4 171°; O6-C7-O8-C9 47°; C7-O8-C9-Si10 89°; O8-C9-Si10-C11 66°; C9-Si10-C12-C13 155°	0.13
3	C1-C2-C3-C4 -165°; O6-C7-O8-C9 -45°; C7-O8-C9-Si10 -177°; O8-C9-Si10-C11 72°; C9-Si10-C12-C13 -178°	0.38
4	C1-C2-C3-C4 171°; O6-C7-O8-C9 44°; C7-O8-C9-Si10 65°; O8-C9-Si10-C11 45°; C9-Si10-C12-C13 75°	0.41
5	C1-C2-C3-C4 2°; O6-C7-O8-C9 -26°; C7-O8-C9-Si10 -75°; O8-C9-Si10-C11 61°; C9-Si10-C12-C13 -60°	0.93

### C=CC[C@@H](N=O)[N+](=O)[O-]

conformer	shape	energy above the lowest (kcal/mol)
1	C1-C2-C3-C4 112°; C2-C3-C4-N5 180°; C3-C4-N5-O6 -70°; C3-C4-N7-O8 126°	0.00
2	C1-C2-C3-C4 -113°; C2-C3-C4-N5 -176°; C3-C4-N5-O6 -76°; C3-C4-N7-O8 -44°	0.46
3	C1-C2-C3-C4 -3°; C2-C3-C4-N5 176°; C3-C4-N5-O6 -68°; C3-C4-N7-O8 136°	0.78
4	C1-C2-C3-C4 -115°; C2-C3-C4-N5 75°; C3-C4-N5-O6 -93°; C3-C4-N7-O8 150°	1.20
5	C1-C2-C3-C4 111°; C2-C3-C4-N5 78°; C3-C4-N5-O6 -11°; C3-C4-N7-O8 116°	2.00

### C=C/C=N\C(=O)CP(C)C

conformer	shape	energy above the lowest (kcal/mol)
1	C1-C2-C3-N4 -177°; C3-N4-C5-O6 -68°; N4-C5-C7-P8 94°; C5-C7-P8-C9 57°	0.00
2	C1-C2-C3-N4 179°; C3-N4-C5-O6 71°; N4-C5-C7-P8 91°; C5-C7-P8-C9 177°	0.52
3	C1-C2-C3-N4 177°; C3-N4-C5-O6 71°; N4-C5-C7-P8 83°; C5-C7-P8-C9 170°	1.42
4	C1-C2-C3-N4 178°; C3-N4-C5-O6 69°; N4-C5-C7-P8 -91°; C5-C7-P8-C9 -175°	1.42